Tautomers (calculated, isolated molecules, 298.15 K, machine-learned potential, ±0.016 eV):

| tautomer A | tautomer B | ΔH (A to B) (eV) | ΔG (A to B) (eV) | B at equilibrium (%) |
| --- | --- | --- | --- | --- |
| O=CCC=NCCO | OC=CC=NCCO | -0.194 | -0.145 | >99 |
| O=CCC=NCCO | O=CC=CNCCO | -0.209 | -0.192 | >99 |
| NC(=O)c1csc(S)n1 | N=C(O)c1csc(=S)[nH]1 | 0.538 | 0.583 | <1 |
| NC(=O)c1csc(S)n1 | NC(=O)c1csc(=S)[nH]1 | -0.011 | 0.001 | 49 |
| NC(=O)c1csc(S)n1 | N=C(O)c1csc(S)n1 | 0.543 | 0.565 | <1 |
| NC(C(=O)O)C(=O)O | NC(C(=O)O)=C(O)O | 0.315 | 0.323 | <1 |
| NC(C(=O)O)C(=O)O | N=C(C(=O)O)C(O)O | 0.986 | 0.958 | <1 |